Electron affinities of radicals, computed (isolated molecules, 298.15 K, ±0.03 eV)

| radical | anion | electron affinity (eV) |
| --- | --- | --- |
| [CH2]C(=O)N1CC(C(=O)O)CC2(N)NCOC12 | [CH2-]C(=O)N1CC(C(=O)O)CC2(N)NCOC12 | 1.942 |
| CC(=O)N1C[C](C(=O)O)CC2(N)NCOC12 | CC(=O)N1C[C-](C(=O)O)CC2(N)NCOC12 | 2.290 |
| CC(=O)N1CC(C([O])=O)CC2(N)NCOC12 | CC(=O)N1CC(C(=O)[O-])CC2(N)NCOC12 | 4.127 |
| CC(=O)N1CC(C(=O)O)CC2(N)[N]COC12 | CC(=O)N1CC(C(=O)O)CC2(N)[N-]COC12 | 1.904 |
| [CH2]C(=O)N1CC(O)CCC1C(N)=O | [CH2-]C(=O)N1CC(O)CCC1C(N)=O | 2.354 |
| CC(=O)N1CC(O)CC[C]1C(N)=O | CC(=O)N1CC(O)CC[C-]1C(N)=O | 1.979 |
| CC(=O)N1CC(O)CCC1C([NH])=O | CC(=O)N1CC(O)CCC1C([NH-])=O | 3.425 |
| [CH2]C(=O)N1CC(OC(F)(F)F)COC1F | [CH2-]C(=O)N1CC(OC(F)(F)F)COC1F | 2.292 |
| [CH2]C(=O)N1CC2CCCCC2O1 | [CH2-]C(=O)N1CC2CCCCC2O1 | 1.774 |
| [CH2]C(=O)N1CC2CCOC21 | [CH2-]C(=O)N1CC2CCOC21 | 1.697 |